**Effects of one substituent (computed, isolated molecules, 298.15 K, ±2 kJ/mol)**

Bond dissociation enthalpy:

substituent	molecule	product	bond dissociation enthalpy (kJ/mol)
bromo	O=C(NCBr)c1cccc(O)c1	O=C(NCBr)c1[c]ccc(O)c1 + [H]	467
cyclopropyl	O=C(NCC1CC1)c1cccc(O)c1	O=C(NCC1CC1)c1[c]ccc(O)c1 + [H]	468
mercapto	O=C(NCS)c1cccc(O)c1	O=C(NCS)c1[c]ccc(O)c1 + [H]	469
formyl	O=CCNC(=O)c1cccc(O)c1	O=CCNC(=O)c1[c]ccc(O)c1 + [H]	470
acetyl	CC(=O)CNC(=O)c1cccc(O)c1	CC(=O)CNC(=O)c1[c]ccc(O)c1 + [H]	470

substituent	molecule	product	bond dissociation enthalpy (kJ/mol)
mercapto	COCC(C)CS	C[CH]COC + [CH2]S	350
acetyl	COCC(C)CC(C)=O	C[CH]COC + [CH2]C(C)=O	353
cyclopropyl	COCC(C)CC1CC1	C[CH]COC + [CH2]C1CC1	361
tert-butyl	COCC(C)CC(C)(C)C	C[CH]COC + [CH2]C(C)(C)C	364
hydroxy	COCC(C)CO	C[CH]COC + [CH2]O	368

Deprotonation enthalpy:

substituent	molecule	product	deprotonation enthalpy (kJ/mol)
methylsulfonyl	CS(=O)(=O)CS(=O)(=O)NCC(N)=O	CS(=O)(=O)[CH-]S(=O)(=O)NCC(N)=O	1381
cyano	N#CCS(=O)(=O)NCC(N)=O	N#C[CH-]S(=O)(=O)NCC(N)=O	1385
isopropyl	CC(C)CS(=O)(=O)NCC(N)=O	CC(C)[CH-]S(=O)(=O)NCC(N)=O	1492
H	CS(=O)(=O)NCC(N)=O	[CH2-]S(=O)(=O)NCC(N)=O	1493
methoxy	COCS(=O)(=O)NCC(N)=O	CO[CH-]S(=O)(=O)NCC(N)=O	1504